Calculated conformers of O=S(=O)(NCNc1nnccc1Cl)[C@@H]1CCC[C@H]2SCCC[C@H]12 (isolated molecules, atoms numbered as in the SMILES, hydrogens last, machine-learned potential, ±0.1 kcal/mol)

conformer	shape	ΔE (kcal/mol)
1	O1-S2-N4-C5 -3°; S2-N4-C5-N6 67°; N4-C5-N6-C7 61°; C5-N6-C7-N8 11°; O1-S2-C14-C15 -50°	0.00
2	O1-S2-N4-C5 147°; S2-N4-C5-N6 88°; N4-C5-N6-C7 56°; C5-N6-C7-N8 12°; O1-S2-C14-C15 178°	0.80
3	O1-S2-N4-C5 7°; S2-N4-C5-N6 124°; N4-C5-N6-C7 55°; C5-N6-C7-N8 12°; O1-S2-C14-C15 -22°	2.37
4	O1-S2-N4-C5 45°; S2-N4-C5-N6 176°; N4-C5-N6-C7 -69°; C5-N6-C7-N8 -4°; O1-S2-C14-C15 -178°	2.91